A distorted molecule, calculated positions (bohr), displacements from the relaxed shape (bohr), forces (hartree/bohr, ±0.00018) and work on the way back, half of force times distance (hartree). Atoms in the order of the SMILES, hydrogens last

**C=C[C@H](Br)OC/C=C\c1ccc(C#N)cc1**

C1: at (-3.635, -2.086, 7.243); moved by (-0.285, 0.106, 0.083); force (0.0615, -0.0741, -0.0241); work (0.0137)
C2: at (-2.102, -4.108, 5.899); moved by (-0.106, -0.027, -0.301); force (-0.0546, 0.0503, 0.1923); work (0.0267)
C3: at (-1.339, -4.218, 3.438); moved by (0.078, 0.114, -0.027); force (-0.0068, -0.0626, -0.0499); work (0.0032)
Br4: at (2.373, -4.607, 3.178); moved by (-0.015, -0.194, 0.032); force (0.0056, 0.0046, -0.0019); work (0.0005)
O5: at (-2.366, -2.422, 2.059); moved by (0.053, -0.025, -0.029); force (-0.0184, 0.0524, 0.0512); work (0.0019)
C6: at (-2.292, -2.797, -0.375); moved by (0.034, -0.018, 0.216); force (-0.0266, -0.0071, -0.1367); work (0.0152)
C7: at (-3.963, -0.819, -1.971); moved by (-0.146, -0.083, -0.133); force (0.0650, 0.0782, 0.0075); work (0.0085)
C8: at (-2.824, 1.638, -2.845); moved by (0.034, 0.246, -0.030); force (0.0643, -0.2325, 0.1287); work (0.0294)
C9: at (-0.267, 2.420, -2.733); moved by (-0.069, 0.223, 0.048); force (0.0190, -0.0276, -0.0224); work (0.0043)
C10: at (1.337, 1.588, -0.806); moved by (-0.043, -0.177, -0.103); force (0.0647, 0.0581, 0.0205); work (0.0076)
C11: at (4.019, 2.471, -0.720); moved by (0.134, -0.059, 0.028); force (-0.0831, -0.0265, -0.0276); work (0.0052)
C12: at (5.033, 3.737, -2.826); moved by (0.189, -0.029, 0.043); force (-0.0892, -0.0287, 0.0331); work (0.0073)
C13: at (7.354, 4.618, -2.801); moved by (-0.080, 0.057, 0.124); force (0.2237, 0.0718, -0.0082); work (0.0074)
N14: at (9.550, 5.367, -2.915); moved by (0.025, 0.163, 0.065); force (-0.1134, -0.0374, 0.0079); work (0.0042)
C15: at (3.435, 4.471, -4.676); moved by (0.157, 0.219, 0.262); force (-0.0970, -0.0216, -0.1219); work (0.0259)
C16: at (0.704, 3.506, -4.916); moved by (-0.074, 0.023, -0.040); force (0.1005, 0.0356, 0.0627); work (0.0046)
H17: at (-3.771, -2.048, 9.499); moved by (-0.043, 0.060, 0.335); force (-0.0017, -0.0038, -0.0623); work (0.0105)
H18: at (-4.418, -0.688, 5.935); moved by (-0.325, 0.022, -0.036); force (0.0013, 0.0010, 0.0159); work (0.0005)
H19: at (-1.381, -5.745, 7.179); moved by (-0.142, -0.181, -0.203); force (-0.0122, 0.0339, -0.0248); work (-0.0003)
H20: at (-2.054, -6.111, 2.788); moved by (-0.142, 0.070, 0.084); force (0.0146, 0.0094, -0.0063); work (0.0010)
H21: at (-0.317, -2.491, -1.066); moved by (0.041, 0.279, 0.138); force (-0.0137, -0.0139, -0.0018); work (0.0023)
H22: at (-3.121, -4.764, -0.969); moved by (0.022, -0.136, 0.053); force (0.0215, 0.0280, 0.0128); work (0.0013)
H23: at (-6.025, -0.924, -2.152); moved by (-0.190, 0.117, -0.163); force (0.0110, -0.0069, 0.0009); work (0.0015)
H24: at (-3.945, 2.689, -3.548); moved by (0.200, 0.033, 0.239); force (-0.1490, 0.1385, -0.0997); work (0.0245)
H25: at (0.430, 1.165, 0.972); moved by (-0.208, 0.304, 0.002); force (0.0053, -0.0130, 0.0011); work (0.0025)
H26: at (5.093, 2.144, 0.896); moved by (-0.003, -0.037, 0.036); force (0.0171, -0.0073, 0.0228); work (-0.0005)
H27: at (3.927, 5.207, -6.727); moved by (-0.100, -0.017, -0.158); force (0.0075, -0.0055, 0.0543); work (0.0046)
H28: at (-0.356, 4.025, -6.487); moved by (0.079, 0.166, -0.010); force (-0.0167, 0.0067, -0.0239); work (0.0000)

Sum of the work: 0.2135 hartree. Energy above the relaxed shape: 0.2152 hartree